# Spider of single atoms of C, H, N and O, C8H14N8O8, calculated

Start (Å):
H 0.83 1.15 -0.06
H -0.38 1.26 -0.07
H -1.07 0.62 0.06
H -1.04 -0.45 0.05
H -0.34 -1.33 0.09
H 0.97 -1.09 0.04
C 2.38 1.13 0.60
C 3.57 1.44 1.18
C 4.21 1.75 0.06
C 5.03 2.10 -0.94
N 0.98 2.51 0.69
N 1.26 3.47 1.02
N 1.66 4.26 0.00
N 2.04 5.11 -0.93
O -0.88 2.40 0.76
O -1.41 3.41 1.03
O -1.69 4.21 0.13
O -2.12 5.02 -0.80
H -2.49 0.91 0.64
H -3.32 1.43 1.08
H -4.27 1.75 0.13
H -5.11 1.98 -0.94
C -2.30 -0.99 0.64
C -3.40 -1.44 1.03
C -4.33 -1.78 0.15
C -5.01 -2.12 -0.91
N -0.99 -2.39 0.62
N -1.42 -3.41 1.07
N -1.75 -4.24 0.13
N -2.14 -5.02 -0.82
O 1.09 -2.49 0.70
O 1.53 -3.40 0.99
O 1.74 -4.26 0.05
O 2.18 -5.03 -0.84
H 2.43 -1.06 0.58
H 3.55 -1.33 1.11
H 4.28 -1.71 0.01
H 5.01 -1.99 -0.99

Relaxed: C4HN4, C4H, 6 H2 (hydrogen), 2 N2 (nitrogen) and 4 O2
Energy released: 54.0 eV, ±2%

Heated to 2200 K, 1.5 ps at each temperature: 2 C4H, 6 H2 (hydrogen), 4 N2 and 4 O2 (oxygen)

---

# Star of single atoms of Br and K, K8Br12

Start (Å):
Br -0.98 7.57 0.07
Br -1.86 4.72 -0.05
Br -2.79 1.77 -0.02
Br -3.81 -0.91 0.06
Br -4.63 -3.90 0.01
K -5.65 -6.65 -0.08
Br -2.77 -5.88 0.08
K -0.31 -4.23 -0.10
K 2.10 -2.41 -0.09
Br 4.50 -0.61 -0.13
K 6.95 1.21 0.00
Br 9.46 2.82 -0.09
K 4.49 3.20 -0.01
K 1.50 3.25 0.06
K -4.40 3.19 0.01
Br -7.49 3.17 0.04
Br -6.92 1.06 0.01
Br 2.63 -5.88 -0.02
Br 5.20 -7.73 0.09
K 4.67 -3.80 0.02

Relaxed: K8Br12
Energy released: 18.1 eV, ±2%

Heated to 2200 K, 1.5 ps at each temperature: K8Br10 and Br2